Bond lengths and angles (computed, isolated molecules, atoms numbered as in the SMILES, hydrogens last)

Clc1ccncc1O[C@H]1CNC[C@H]2SCOC[C@@H]21

bond	length (Å)
Cl1-C2	1.719
C2:C3	1.382
C3:C4	1.390
C4:N5	1.331
N5:C6	1.335
C6:C7	1.396
C7-O8	1.352
O8-C9	1.430
C9-C10	1.528
C10-N11	1.454
N11-C12	1.456
C12-C13	1.525
C13-S14	1.812
S14-C15	1.811
C15-O16	1.398
O16-C17	1.416
C17-C18	1.524
C7:C2	1.398
C18-C9	1.522
C18-C13	1.529

angle	value (degrees)
Cl1-C2-C3	120.7
Cl1-C2-C7	119.8
C3-C2-C7	119.5
C2-C3-C4	118.5
C3-C4-N5	123.2
C4-N5-C6	117.8
N5-C6-C7	123.8
C6-C7-O8	125.8
C6-C7-C2	117.1
O8-C7-C2	117.0
C7-O8-C9	118.9
O8-C9-C10	110.8
O8-C9-C18	106.7
C10-C9-C18	110.4

CS(=O)(=O)/C=C/C=N/C(F)F

bond	length (Å)
C1-S2	1.764
S2=O3	1.431
S2=O4	1.432
S2-C5	1.760
C5=C6	1.335
C6-C7	1.459
C7=N8	1.274
N8-C9	1.423
C9-F10	1.346
C9-F11	1.362

angle	value (degrees)
C1-S2-O3	108.2
C1-S2-O4	108.0
C1-S2-C5	103.1
O3-S2-O4	120.9
O3-S2-C5	108.2
O4-S2-C5	107.0
S2-C5-C6	120.5
C5-C6-C7	121.3
C6-C7-N8	119.6
C7-N8-C9	118.2
N8-C9-F10	108.3
N8-C9-F11	114.2
F10-C9-F11	106.5

CS(=O)(=O)/C=C\C=N\C(F)F

bond	length (Å)
C1-S2	1.764
S2=O3	1.433
S2=O4	1.431
S2-C5	1.762
C5=C6	1.339
C6-C7	1.463
C7=N8	1.277
N8-C9	1.423
C9-F10	1.348
C9-F11	1.359

angle	value (degrees)
C1-S2-O3	108.0
C1-S2-O4	108.1
C1-S2-C5	102.7
O3-S2-O4	120.3
O3-S2-C5	110.2
O4-S2-C5	106.2
S2-C5-C6	127.3
C5-C6-C7	128.1
C6-C7-N8	116.7
C7-N8-C9	117.8
N8-C9-F10	108.2
N8-C9-F11	114.2
F10-C9-F11	106.6

NC(=O)[C@](N)(O)Cc1ccc(Cl)cc1

bond	length (Å)
N1-C2	1.345
C2=O3	1.220
C2-C4	1.538
C4-N5	1.440
C4-O6	1.411
C4-C7	1.543
C7-C8	1.503
C8:C9	1.396
C9:C10	1.389
C10:C11	1.389
C11-Cl12	1.732
C11:C13	1.387
C13:C14	1.391
C14:C8	1.395

angle	value (degrees)
N1-C2-O3	124.8
N1-C2-C4	115.3
O3-C2-C4	119.8
C2-C4-N5	110.1
C2-C4-O6	107.1
C2-C4-C7	107.5
N5-C4-O6	112.0
N5-C4-C7	109.7
O6-C4-C7	110.4
C4-C7-C8	112.6
C7-C8-C9	121.1
C7-C8-C14	120.4
C9-C8-C14	118.5
C8-C9-C10	121.0

COCC/C=C/C#N

bond	length (Å)
C1-O2	1.410
O2-C3	1.408
C3-C4	1.518
C4-C5	1.492
C5=C6	1.337
C6-C7	1.430
C7#N8	1.158

angle	value (degrees)
C1-O2-C3	111.6
O2-C3-C4	108.1
C3-C4-C5	111.8
C4-C5-C6	123.5
C5-C6-C7	122.0
C6-C7-N8	179.2

COCC/C=C\C#N

bond	length (Å)
C1-O2	1.409
O2-C3	1.410
C3-C4	1.518
C4-C5	1.492
C5=C6	1.339
C6-C7	1.431
C7#N8	1.159

angle	value (degrees)
C1-O2-C3	111.6
O2-C3-C4	108.3
C3-C4-C5	111.6
C4-C5-C6	125.1
C5-C6-C7	122.3
C6-C7-N8	179.6